## Computed enthalpies of isomers of C9H14O3S2 (gas phase, 298.15 K, ±0.2 kcal/mol)

{"isomer": "C=C[C@@H](S/C=C\\CC(C)=O)S(C)(=O)=O", "enthalpy_above_the_lowest_of_these_kcal_per_mol": 0.0}
{"isomer": "C=C[C@@H](S/C=C/CC(C)=O)S(C)(=O)=O", "enthalpy_above_the_lowest_of_these_kcal_per_mol": 2.5}